Bond strengths of CN(C)N1CC(S(C)(=O)=O)CC1=O, calculated (isolated molecules, 298.15 K, from a machine-learned potential, ±2 kJ/mol)

bond: radicals formed | bond dissociation enthalpy (kJ/mol)
- C-N: [CH3] + C[N]N1CC(S(C)(=O)=O)CC1=O | 284
- C-S: CN(C)N1C[CH]CC1=O + C[S](=O)=O | 291
- N-N: C[N]C + CS(=O)(=O)C1C[N]C(=O)C1 | 294
- C-S: CN(C)N1CC([S](=O)=O)CC1=O + [CH3] | 302
- C-H: CN(C)N1[CH]C(S(C)(=O)=O)CC1=O + [H] | 383
- C-H: CN(C)N1CC(S(C)(=O)=O)[CH]C1=O + [H] | 401
- C-H: [CH2]N(C)N1CC(S(C)(=O)=O)CC1=O + [H] | 402
- C-H: CN(C)N1C[C](S(C)(=O)=O)CC1=O + [H] | 410
- C-H: [CH2]S(=O)(=O)C1CC(=O)N(N(C)C)C1 + [H] | 437